## Electron affinities of radicals, computed (gas phase, 298.15 K, machine-learned potential, ±0.5 kcal/mol)

radical	anion	electron affinity (kcal/mol)
[CH2]C(=O)NCNC(=O)OCOC	[CH2-]C(=O)NCNC(=O)OCOC	46.8
[CH2]C(=O)OCNC(=O)OCOC	[CH2-]C(=O)OCNC(=O)OCOC	51.2
COCOC(=O)NC[S]	COCOC(=O)NC[S-]	59.9
COCOC(=O)[N]Cc1ccccc1	COCOC(=O)[N-]Cc1ccccc1	70.1
COCOC(=O)[N]CSC	COCOC(=O)[N-]CSC	71.4
COCOC(=O)[N]CS	COCOC(=O)[N-]CS	74.7
COCOC(=O)NC[N]C(C)=O	COCOC(=O)NC[N-]C(C)=O	74.9
COCOC(=O)[N]COC(C)=O	COCOC(=O)[N-]COC(C)=O	75.2
COCOC(=O)[N]CNC(C)=O	COCOC(=O)[N-]CNC(C)=O	76.3
COCOC(=O)[N]C[N+](=O)[O-]	COCOC(=O)[N-]C[N+](=O)[O-]	85.4